Computed enthalpies of isomers of C20H30N2OS (isolated molecules, 298.15 K, ±4 kJ/mol):

| isomer | ΔH relative to the lowest isomer listed (kJ/mol) |
| --- | --- |
| CCC(C)(C)[C@@]1(CN2CSc3cnccc32)[C@@]2(O)CCC[C@]21CC | 70 |
| CN[C@@]1(C)CCC[C@@H](CO)c2ccc(S[C@@H]3C[C@H]4CC[C@H]4C3)nc21 | 0 |